Calculated positions (Å), relaxed molecules. Atoms in the order of the SMILES, hydrogens last

O=C/C=C/C=C/C1CC1:

Positions:
O1 5.065 -0.513 -0.853
C2 3.902 -0.612 -1.182
C3 2.778 -0.088 -0.408
C4 1.516 -0.256 -0.842
C5 0.340 0.219 -0.148
C6 -0.903 0.028 -0.621
C7 -2.154 0.446 0.040
C8 -2.769 -0.451 1.093
C9 -2.187 0.879 1.475
H10 3.622 -1.125 -2.120
H11 3.007 0.427 0.516
H12 1.357 -0.785 -1.777
H13 0.494 0.752 0.783
H14 -1.015 -0.492 -1.567
H15 -2.870 0.922 -0.617
H16 -3.842 -0.563 1.094
H17 -2.210 -1.333 1.365
H18 -2.868 1.673 1.738
H19 -1.263 0.873 2.030

Bonds of each atom but hydrogen, with their lengths:
O1: C2 1.213
C2: O1 1.213, C3 1.462, H10 1.105
C3: C2 1.462, C4 1.345, H11 1.082
C4: C3 1.345, C5 1.446, H12 1.086
C5: C4 1.446, C6 1.344, H13 1.084
C6: C5 1.344, C7 1.475, H14 1.085
C7: C6 1.475, C8 1.514, C9 1.499, H15 1.082
C8: C7 1.514, C9 1.501, H16 1.079, H17 1.079
C9: C7 1.499, C8 1.501, H18 1.079, H19 1.078

Angles: O1–C2–C3 124°, C2–C3–C4 120°, C3–C4–C5 125°, C4–C5–C6 122°, C5–C6–C7 126°, C6–C7–C8 119°, C6–C7–C9 122°, C8–C7–C9 60°, C7–C8–C9 60°, C7–C9–C8 61°

C=C/C=C/C=C\OC:

Positions:
C1 -4.080 -0.790 0.436
C2 -2.846 -0.675 -0.073
C3 -1.705 -0.192 0.675
C4 -0.466 -0.085 0.155
C5 0.674 0.398 0.898
C6 1.914 0.493 0.393
O7 2.206 0.111 -0.874
C8 3.512 0.461 -1.296
H9 -4.287 -0.519 1.463
H10 -4.903 -1.155 -0.159
H11 -2.666 -0.953 -1.106
H12 -1.876 0.092 1.709
H13 -0.299 -0.372 -0.876
H14 0.537 0.700 1.927
H15 2.746 0.862 0.982
H16 3.646 0.037 -2.286
H17 4.263 0.046 -0.621
H18 3.628 1.544 -1.347

Bonds of each atom but hydrogen, with their lengths:
C1: C2 1.340, H9 1.082, H10 1.079
C2: C1 1.340, C3 1.447, H11 1.085
C3: C2 1.447, C4 1.348, H12 1.086
C4: C3 1.348, C5 1.444, H13 1.083
C5: C4 1.444, C6 1.342, H14 1.081
C6: C5 1.342, O7 1.355, H15 1.084
O7: C6 1.355, C8 1.416
C8: O7 1.416, H16 1.085, H17 1.092, H18 1.090

Angles: C1–C2–C3 124°, C2–C3–C4 123°, C3–C4–C5 124°, C4–C5–C6 124°, C5–C6–O7 122°, C6–O7–C8 114°

COC(=O)C/N=C/C(F)F:

Positions:
C1 -0.051 -2.608 -2.203
O2 0.038 -2.266 -0.812
C3 0.035 -0.951 -0.569
O4 -0.065 -0.103 -1.414
C5 0.239 -0.678 0.909
N6 -0.440 0.545 1.288
C7 0.203 1.622 1.115
C8 -0.462 2.920 1.447
F9 -0.463 3.722 0.354
F10 0.260 3.558 2.406
H11 -0.974 -2.224 -2.625
H12 -0.031 -3.690 -2.237
H13 0.792 -2.188 -2.745
H14 -0.149 -1.509 1.487
H15 1.322 -0.621 1.064
H16 1.227 1.682 0.739
H17 -1.482 2.785 1.797

Bonds of each atom but hydrogen, with their lengths:
C1: O2 1.435, H11 1.085, H12 1.083, H13 1.087
O2: C1 1.435, C3 1.337
C3: O2 1.337, O4 1.201, C5 1.517
O4: C3 1.201
C5: C3 1.517, N6 1.449, H14 1.084, H15 1.096
N6: C5 1.449, C7 1.266
C7: N6 1.266, C8 1.496, H16 1.092
C8: C7 1.496, F9 1.356, F10 1.359, H17 1.087
F9: C8 1.356
F10: C8 1.359

Angles: C1–O2–C3 114°, O2–C3–O4 125°, O2–C3–C5 111°, O4–C3–C5 125°, C3–C5–N6 110°, C5–N6–C7 116°, N6–C7–C8 119°, C7–C8–F9 110°, C7–C8–F10 109°, F9–C8–F10 107°

CC(=O)C[C@](C)(N)C#N:

Positions:
C1 1.285 2.395 -0.975
C2 0.701 1.421 0.012
O3 0.804 1.578 1.208
C4 -0.025 0.231 -0.586
C5 -0.420 -0.858 0.411
C6 -1.116 -1.998 -0.330
N7 -1.346 -0.304 1.387
C8 0.813 -1.409 1.035
N9 1.756 -1.878 1.513
H10 0.542 2.675 -1.721
H11 1.648 3.276 -0.454
H12 2.111 1.917 -1.503
H13 -0.940 0.602 -1.055
H14 0.594 -0.192 -1.380
H15 -1.403 -2.781 0.371
H16 -0.460 -2.434 -1.080
H17 -2.012 -1.609 -0.808
H18 -1.664 -1.033 2.013
H19 -0.869 0.396 1.941

Bonds of each atom but hydrogen, with their lengths:
C1: C2 1.505, H10 1.089, H11 1.086, H12 1.091
C2: C1 1.505, O3 1.211, C4 1.517
O3: C2 1.211
C4: C2 1.517, C5 1.528, H13 1.093, H14 1.092
C5: C4 1.528, C6 1.527, N7 1.455, C8 1.488
C6: C5 1.527, H15 1.089, H16 1.088, H17 1.087
N7: C5 1.455, H18 1.012, H19 1.012
C8: C5 1.488, N9 1.157
N9: C8 1.157

Angles: C1–C2–O3 122°, C1–C2–C4 116°, O3–C2–C4 122°, C2–C4–C5 115°, C4–C5–C6 109°, C4–C5–N7 109°, C4–C5–C8 109°, C6–C5–N7 109°, C6–C5–C8 108°, N7–C5–C8 113°, C5–C8–N9 178°